Vibrations of C=C(C)CC(=O)/C=C(/O)c1cccs1, C11H12O2S (computed, gas phase, harmonic)

Frequencies (harmonic, cm-1): 16, 24, 46, 60, 107, 123, 181, 186, 194, 206, 302, 342, 374, 406, 423, 435, 488, 502, 553, 576, 626, 660, 684, 691, 718, 754, 768, 840, 862, 870, 874, 915, 926, 931, 958, 998, 1027, 1059, 1070, 1083, 1105, 1142, 1208, 1249, 1256, 1286, 1298, 1323, 1383, 1419, 1429, 1450, 1470, 1478, 1490, 1499, 1574, 1656, 1703, 1736, 3030, 3046, 3090, 3108, 3130, 3142, 3183, 3225, 3231, 3254, 3268, 3794
Zero-point energy: 5.549 eV
Entropy at 298.15 K (vibrations below 60 cm^-1 counted as 60): 502.4 J/(mol K)
Rotational constants (GHz): 1.157, 0.337, 0.312